Conformers (calculated, isolated molecules, atoms numbered as in the SMILES, hydrogens last, ±0.004 eV)

O=[N+]([O-])C/C=N/CC(F)(F)F:

{"conformer": "1", "shape": "O1-N2-C4-C5 10°; N2-C4-C5-N6 125°; C5-N6-C7-C8 -118°; N6-C7-C8-F9 180°", "relative_energy_ev": 0.000}
{"conformer": "2", "shape": "O1-N2-C4-C5 -44°; N2-C4-C5-N6 -130°; C5-N6-C7-C8 120°; N6-C7-C8-F9 -61°", "relative_energy_ev": 0.004}
{"conformer": "3", "shape": "O1-N2-C4-C5 39°; N2-C4-C5-N6 132°; C5-N6-C7-C8 126°; N6-C7-C8-F9 -179°", "relative_energy_ev": 0.016}

O=[N+]([O-])C/C=N\CC(F)(F)F:

{"conformer": "1", "shape": "O1-N2-C4-C5 61°; N2-C4-C5-N6 143°; C5-N6-C7-C8 89°; N6-C7-C8-F9 -64°", "relative_energy_ev": 0.000}
{"conformer": "2", "shape": "O1-N2-C4-C5 78°; N2-C4-C5-N6 119°; C5-N6-C7-C8 93°; N6-C7-C8-F9 58°", "relative_energy_ev": 0.011}
{"conformer": "3", "shape": "O1-N2-C4-C5 132°; N2-C4-C5-N6 -180°; C5-N6-C7-C8 102°; N6-C7-C8-F9 58°", "relative_energy_ev": 0.014}
{"conformer": "4", "shape": "O1-N2-C4-C5 -95°; N2-C4-C5-N6 116°; C5-N6-C7-C8 -180°; N6-C7-C8-F9 60°", "relative_energy_ev": 0.027}

O=[N+]([O-])C/C=N/CC1CC1:

{"conformer": "1", "shape": "O1-N2-C4-C5 -130°; N2-C4-C5-N6 126°; C5-N6-C7-C8 115°; N6-C7-C8-C9 -154°", "relative_energy_ev": 0.000}
{"conformer": "2", "shape": "O1-N2-C4-C5 50°; N2-C4-C5-N6 129°; C5-N6-C7-C8 119°; N6-C7-C8-C9 -154°", "relative_energy_ev": 0.000}
{"conformer": "3", "shape": "O1-N2-C4-C5 -127°; N2-C4-C5-N6 131°; C5-N6-C7-C8 -113°; N6-C7-C8-C9 154°", "relative_energy_ev": 0.002}
{"conformer": "4", "shape": "O1-N2-C4-C5 54°; N2-C4-C5-N6 128°; C5-N6-C7-C8 117°; N6-C7-C8-C9 148°", "relative_energy_ev": 0.019}
{"conformer": "5", "shape": "O1-N2-C4-C5 -123°; N2-C4-C5-N6 129°; C5-N6-C7-C8 -118°; N6-C7-C8-C9 -79°", "relative_energy_ev": 0.021}

O=[N+]([O-])C/C=N/CF:

{"conformer": "1", "shape": "O1-N2-C4-C5 123°; N2-C4-C5-N6 -131°; C5-N6-C7-F8 1°", "relative_energy_ev": 0.000}
{"conformer": "2", "shape": "O1-N2-C4-C5 47°; N2-C4-C5-N6 130°; C5-N6-C7-F8 -134°", "relative_energy_ev": 0.150}

O=[N+]([O-])C/C=N/Cc1ccccc1:

{"conformer": "1", "shape": "O1-N2-C4-C5 50°; N2-C4-C5-N6 131°; C5-N6-C7-C8 -115°; N6-C7-C8-C9 116°", "relative_energy_ev": 0.000}
{"conformer": "2", "shape": "O1-N2-C4-C5 -132°; N2-C4-C5-N6 127°; C5-N6-C7-C8 118°; N6-C7-C8-C9 67°", "relative_energy_ev": 0.006}
{"conformer": "3", "shape": "O1-N2-C4-C5 143°; N2-C4-C5-N6 -127°; C5-N6-C7-C8 -120°; N6-C7-C8-C9 121°", "relative_energy_ev": 0.007}
{"conformer": "4", "shape": "O1-N2-C4-C5 55°; N2-C4-C5-N6 127°; C5-N6-C7-C8 119°; N6-C7-C8-C9 137°", "relative_energy_ev": 0.015}
{"conformer": "5", "shape": "O1-N2-C4-C5 -72°; N2-C4-C5-N6 138°; C5-N6-C7-C8 124°; N6-C7-C8-C9 53°", "relative_energy_ev": 0.038}

O=[N+]([O-])C/C=N\Cc1ccccc1:

{"conformer": "1", "shape": "O1-N2-C4-C5 62°; N2-C4-C5-N6 156°; C5-N6-C7-C8 67°; N6-C7-C8-C9 -135°", "relative_energy_ev": 0.000}
{"conformer": "2", "shape": "O1-N2-C4-C5 124°; N2-C4-C5-N6 -171°; C5-N6-C7-C8 83°; N6-C7-C8-C9 38°", "relative_energy_ev": 0.018}
{"conformer": "3", "shape": "O1-N2-C4-C5 98°; N2-C4-C5-N6 -108°; C5-N6-C7-C8 -80°; N6-C7-C8-C9 -26°", "relative_energy_ev": 0.034}
{"conformer": "4", "shape": "O1-N2-C4-C5 -99°; N2-C4-C5-N6 143°; C5-N6-C7-C8 -99°; N6-C7-C8-C9 42°", "relative_energy_ev": 0.038}